Deprotonation enthalpies of C#Cc1ncccc1S (computed, gas phase, 298.15 K, ±2 kJ/mol):

ion formed	atom	deprotonation enthalpy (kJ/mol)
C#Cc1ncccc1[S-]	S	1396
[C-]#Cc1ncccc1S	C	1505